# Calculated electron affinities of radicals (gas phase, 298.15 K, from a machine-learned potential, ±2 kJ/mol)

radical	anion	electron affinity (kJ/mol)
CP(C)C1CC[C](C#N)C1	CP(C)C1CC[C-](C#N)C1	120.4